Computed bond strengths (gas phase, 298.15 K, ±0.5 kcal/mol):

O=C1CC(CO)N1:

bond: radicals formed | bond dissociation enthalpy (kcal/mol)
- C-C: O=C1C[CH]N1 + [CH2]O | 87.1
- C-H: O=C1CC([CH]O)N1 + hydrogen atom, [H] | 93.9
- C-O: [CH2]C1CC(=O)N1 + hydroxyl radical, [OH] | 94.5
- C-H: O=C1C[C](CO)N1 + hydrogen atom, [H] | 98.1
- C-H: O=C1[CH]C(CO)N1 + hydrogen atom, [H] | 101.1
- O-H: [O]CC1CC(=O)N1 + hydrogen atom, [H] | 106.4
- N-H: O=C1CC(CO)[N]1 + hydrogen atom, [H] | 108.5

O=C1CC(Cc2ccccc2)N1:

- C-C: O=C1C[CH]N1 + benzyl radical, [CH2]c1ccccc1 | 78.3
- C-H: O=C1CC([CH]c2ccccc2)N1 + hydrogen atom, [H] | 89.4
- C-H: O=C1C[C](Cc2ccccc2)N1 + hydrogen atom, [H] | 97.5
- C-H: O=C1[CH]C(Cc2ccccc2)N1 + hydrogen atom, [H] | 101.6
- C-C: [CH2]C1CC(=O)N1 + phenyl radical, [c]1ccccc1 | 103.4
- N-H: O=C1CC(Cc2ccccc2)[N]1 + hydrogen atom, [H] | 108.8
- C-H: O=C1CC(Cc2c[c]ccc2)N1 + hydrogen atom, [H] | 112.7
- C-H: O=C1CC(Cc2[c]cccc2)N1 + hydrogen atom, [H] | 112.7
- C-H: O=C1CC(Cc2cc[c]cc2)N1 + hydrogen atom, [H] | 113.0